Proton affinities (computed, gas phase, 298.15 K, ±2 kJ/mol)

O=Cc1cnccc1C(F)(F)F:

{"ion_formed": "O=Cc1c[nH+]ccc1C(F)(F)F", "atom": "N", "proton_affinity_kj_per_mol": 877.0}
{"ion_formed": "[OH+]=Cc1cnccc1C(F)(F)F", "atom": "O", "proton_affinity_kj_per_mol": 788.9}

CCNC(=O)OCC(C)=O:

{"ion_formed": "CCNC(=[OH+])OCC(C)=O", "atom": "O", "proton_affinity_kj_per_mol": 899.3}
{"ion_formed": "CCNC(=O)[OH+]CC(C)=O", "atom": "O", "proton_affinity_kj_per_mol": 807.9}

CN(C)N1CCC(N)CC1=O:

{"ion_formed": "CN(C)N1CCC(N)CC1=[OH+]", "atom": "O", "proton_affinity_kj_per_mol": 968.4}
{"ion_formed": "C[NH+](C)N1CCC(N)CC1=O", "atom": "N", "proton_affinity_kj_per_mol": 967.9}
{"ion_formed": "CN(C)N1CCC([NH3+])CC1=O", "atom": "N", "proton_affinity_kj_per_mol": 906.8}

CC(=O)OC=CC(C=O)C1CO1:

{"ion_formed": "CC(=[OH+])OC=CC(C=O)C1CO1", "atom": "O", "proton_affinity_kj_per_mol": 863.9}
{"ion_formed": "CC(=O)OC=CC(C=O)C1C[OH+]1", "atom": "O", "proton_affinity_kj_per_mol": 863.4}

NCCNC(=O)C(N)O:

{"ion_formed": "NC(O)C(=O)NCC[NH3+]", "atom": "N", "proton_affinity_kj_per_mol": 961.2}
{"ion_formed": "NCCNC(=O)C([NH3+])O", "atom": "N", "proton_affinity_kj_per_mol": 938.1}

C=CCC(O)(C#N)SC:

{"ion_formed": "C=CCC(O)(C#N)[SH+]C", "atom": "S", "proton_affinity_kj_per_mol": 803.6}
{"ion_formed": "C=CCC(O)(C#[NH+])SC", "atom": "N", "proton_affinity_kj_per_mol": 799.8}